# Reaction energies (calculated, isolated molecules, 298.15 K, ±0.8 kcal/mol)

reaction: type | reaction enthalpy (kcal/mol) | ΔG (kcal/mol)
COCOCOCc1ccc(Cl)cc1 + ClCl → ClCOCOCOCc1ccc(Cl)cc1 + Cl: chlorination of a saturated carbon | -30.1 | -28.9
COCOCOCc1ccncc1 + C → COCOCOC + Cc1ccncc1: exchange of groups with methane | 3.8 | 0.8